**Bonds broken and formed (computed, gas phase, 298.15 K, bond dissociation enthalpies in kcal/mol, from a machine-learned potential, ±0.6 kcal/mol)**

NC(CO)CC(F)(F)F + chlorine (ClCl) -> NC(Cl)(CO)CC(F)(F)F + hydrogen chloride (Cl)
Broken: C-H in NC(CO)CC(F)(F)F 91.4, Cl-Cl in chlorine (ClCl) 57.8
Formed: C-Cl in NC(Cl)(CO)CC(F)(F)F 79.1, H-Cl in hydrogen chloride (Cl) 103.0
ΔH = 149.2 - 182.1 = -32.9 kcal/mol

NCC(CO)c1ccc([N+](=O)[O-])cc1 + bromine (BrBr) -> O=[N+]([O-])c1ccc(C(Br)CO)cc1 + NCBr
Broken: C-C in NCC(CO)c1ccc([N+](=O)[O-])cc1 72.8, Br-Br in bromine (BrBr) 46.0
Formed: C-Br in O=[N+]([O-])c1ccc(C(Br)CO)cc1 59.7, C-Br in NCBr 68.1
ΔH = 118.8 - 127.8 = -9.0 kcal/mol